Calculated acidities (isolated molecules, 298.15 K, ±0.02 eV):

**CP(C)CCCC=O**

| ion formed | atom | deprotonation enthalpy (eV) |
| --- | --- | --- |
| CP(C)CC[CH-]C=O | C | 15.636 |

**CP(C)CCCS(C)=O**

| ion formed | atom | deprotonation enthalpy (eV) |
| --- | --- | --- |
| [CH2-]S(=O)CCCP(C)C | C | 16.185 |
| CP(C)CC[CH-]S(C)=O | C | 16.242 |

**CS(=O)(=O)CCCCO**

| ion formed | atom | deprotonation enthalpy (eV) |
| --- | --- | --- |
| CS(=O)(=O)CCCC[O-] | O | 15.599 |
| CS(=O)(=O)[CH-]CCCO | C | 15.611 |
| [CH2-]S(=O)(=O)CCCCO | C | 15.662 |

**CS(=O)(=O)CCCF**

| ion formed | atom | deprotonation enthalpy (eV) |
| --- | --- | --- |
| CS(=O)(=O)[CH-]CCF | C | 15.697 |
| [CH2-]S(=O)(=O)CCCF | C | 15.723 |

**CS(=O)(=O)CCCO**

| ion formed | atom | deprotonation enthalpy (eV) |
| --- | --- | --- |
| CS(=O)(=O)CCC[O-] | O | 15.592 |
| [CH2-]S(=O)(=O)CCCO | C | 15.631 |
| CS(=O)(=O)[CH-]CCO | C | 15.673 |

**CS(=O)CCCB(O)O**

| ion formed | atom | deprotonation enthalpy (eV) |
| --- | --- | --- |
| CS(=O)CCCB([O-])O | O | 15.383 |
| [CH2-]S(=O)CCCB(O)O | C | 15.763 |
| CS(=O)[CH-]CCB(O)O | C | 15.910 |

**CS(=O)CCCBr**

| ion formed | atom | deprotonation enthalpy (eV) |
| --- | --- | --- |
| CS(=O)[CH-]CCBr | C | 15.898 |
| [CH2-]S(=O)CCCBr | C | 16.028 |